Tautomeric equilibria (calculated, isolated molecules, 298.15 K, ±1.5 to 4 kJ/mol)

tautomer A	tautomer B	ΔH (A to B) (kJ/mol)	ΔG (A to B) (kJ/mol)
C=CC=CC(=O)CCl	C=CC=CC(O)=CCl	36	38
CP(C)CC(=O)C=[N+]=[N-]	CP(C)C=C(O)C=[N+]=[N-]	48	48
CS(=O)(=O)CC=CC(=O)CC=O	CS(=O)(=O)CC=CC(=O)C=CO	-15	-12
CS(=O)(=O)CC=CC(=O)CC=O	CS(=O)(=O)CC=CC(O)=CC=O	-19	-15
CC(=O)Oc1cc(C(=O)O)cc(C(N)=O)n1	CC(=O)Oc1cc(C(=O)O)cc(C(=N)O)n1	56	57
CC(=O)Oc1cc(C(=O)O)cc(C(N)=O)n1	C=C(O)Oc1cc(C(=O)O)cc(C(=N)O)n1	152	157
CC(=O)Oc1cc(C(=O)O)cc(C(N)=O)n1	C=C(O)Oc1cc(C(=O)O)cc(C(N)=O)n1	95	100
CNc1cc(C(C)N2CCC(C(C)(C)C)CC2O)cnn1	CN=c1cc(C(C)N2CCC(C(C)(C)C)CC2O)cn[nH]1	36	36
CCN1CCC(Br)CC1=O	CCN1CCC(Br)C=C1O	89	87